Geometry of CO[C@@]12C[C@H](C(C)=O)CO[C@@H]1CCC[C@@H]2C, C13H22O3, calculated (isolated molecules, Å, at the energy minimum):

38
C13H22O3
C 2.351 0.005 -1.844
O 1.398 0.687 -1.057
C 0.667 -0.077 -0.092
C -0.552 0.799 0.188
C -1.421 0.909 -1.074
C -2.665 1.708 -0.752
C -2.532 3.208 -0.809
O -3.709 1.170 -0.450
C -1.765 -0.478 -1.593
O -0.593 -1.245 -1.826
C 0.206 -1.426 -0.667
C -0.462 -2.314 0.378
C 0.480 -2.559 1.549
C 0.894 -1.235 2.173
C 1.550 -0.306 1.151
C 1.990 1.000 1.800
H 1.872 -0.642 -2.581
H 3.045 -0.587 -1.241
H 2.918 0.773 -2.363
H -1.145 0.383 1.004
H -0.206 1.786 0.494
H -0.837 1.441 -1.828
H -3.411 3.679 -0.379
H -2.426 3.513 -1.851
H -1.632 3.534 -0.288
H -2.272 -0.416 -2.554
H -2.436 -0.980 -0.895
H 1.086 -1.964 -1.025
H -0.747 -3.247 -0.108
H -1.379 -1.854 0.750
H 1.371 -3.089 1.197
H 0.002 -3.200 2.290
H 0.016 -0.743 2.603
H 1.591 -1.398 2.997
H 2.447 -0.820 0.787
H 2.769 0.808 2.537
H 1.160 1.480 2.320
H 2.379 1.696 1.059

Rotational constants (GHz): 0.741, 0.404, 0.385